# Conformers (calculated, isolated molecules, atoms numbered as in the SMILES, hydrogens last, ±0.1 kcal/mol)

## O=C(CBr)NCCO

| conformer | shape | ΔE (kcal/mol) |
| --- | --- | --- |
| 1 | O1-C2-C3-Br4 -179°; O1-C2-N5-C6 5°; C2-N5-C6-C7 -66°; N5-C6-C7-O8 86°; C6-C7-O8-H16 -45°; hydrogen bond O8-H···O1 1.88 Å | 0.00 |
| 2 | O1-C2-C3-Br4 178°; O1-C2-N5-C6 -3°; C2-N5-C6-C7 -118°; N5-C6-C7-O8 -61°; C6-C7-O8-H16 172° | 0.83 |
| 3 | O1-C2-C3-Br4 172°; O1-C2-N5-C6 0°; C2-N5-C6-C7 -83°; N5-C6-C7-O8 -62°; C6-C7-O8-H16 75° | 1.12 |

## O=C(CBr)NCCc1ccccc1

| conformer | shape | ΔE (kcal/mol) |
| --- | --- | --- |
| 1 | O1-C2-C3-Br4 168°; O1-C2-N5-C6 -7°; C2-N5-C6-C7 -83°; N5-C6-C7-C8 -60°; C6-C7-C8-C9 -81° | 0.00 |
| 2 | O1-C2-C3-Br4 -179°; O1-C2-N5-C6 -10°; C2-N5-C6-C7 -105°; N5-C6-C7-C8 55°; C6-C7-C8-C9 69° | 1.03 |

## O=C(CBr)NCF

| conformer | shape | ΔE (kcal/mol) |
| --- | --- | --- |
| 1 | O1-C2-C3-Br4 -178°; O1-C2-N5-C6 -6°; C2-N5-C6-F7 -91° | 0.00 |
| 2 | O1-C2-C3-Br4 -105°; O1-C2-N5-C6 -169°; C2-N5-C6-F7 75° | 2.32 |
| 3 | O1-C2-C3-Br4 -107°; O1-C2-N5-C6 168°; C2-N5-C6-F7 -91° | 4.23 |

## O=C(CBr)NC[SiH3]

| conformer | shape | ΔE (kcal/mol) |
| --- | --- | --- |
| 1 | O1-C2-C3-Br4 178°; O1-C2-N5-C6 -2°; C2-N5-C6-Si7 -98° | 0.00 |
| 2 | O1-C2-C3-Br4 -179°; O1-C2-N5-C6 0°; C2-N5-C6-Si7 119° | 0.01 |
| 3 | O1-C2-C3-Br4 -180°; O1-C2-N5-C6 0°; C2-N5-C6-Si7 178° | 0.49 |
| 4 | O1-C2-C3-Br4 -105°; O1-C2-N5-C6 174°; C2-N5-C6-Si7 161° | 4.77 |

## O=C(CC(=O)OO)NCCO

| conformer | shape | ΔE (kcal/mol) |
| --- | --- | --- |
| 1 | O1-C2-C3-C4 -154°; C2-C3-C4-O5 -44°; C3-C4-O6-O7 178°; C4-O6-O7-H14 1°; O1-C2-N8-C9 5°; hydrogen bond O7-H···O5 1.85 Å; hydrogen bond N8-H···O5 2.02 Å; hydrogen bond O11-H···O1 1.89 Å | 0.00 |
| 2 | O1-C2-C3-C4 150°; C2-C3-C4-O5 54°; C3-C4-O6-O7 -179°; C4-O6-O7-H14 0°; O1-C2-N8-C9 0°; hydrogen bond O7-H···O5 1.84 Å; hydrogen bond N8-H···O5 2.10 Å | 1.13 |
| 3 | O1-C2-C3-C4 148°; C2-C3-C4-O5 49°; C3-C4-O6-O7 -178°; C4-O6-O7-H14 -2°; O1-C2-N8-C9 -7°; hydrogen bond O7-H···O5 1.85 Å; hydrogen bond N8-H···O5 2.05 Å | 1.72 |
| 4 | O1-C2-C3-C4 -60°; C2-C3-C4-O5 -103°; C3-C4-O6-O7 7°; C4-O6-O7-H14 -69°; O1-C2-N8-C9 3°; hydrogen bond O7-H···O1 1.75 Å | 2.24 |

## O=C(CC(F)(F)F)NCC1CC1

| conformer | shape | ΔE (kcal/mol) |
| --- | --- | --- |
| 1 | O1-C2-C3-C4 -130°; C2-C3-C4-F5 173°; O1-C2-N8-C9 0°; C2-N8-C9-C10 -94°; N8-C9-C10-C11 150° | 0.00 |
| 2 | O1-C2-C3-C4 119°; C2-C3-C4-F5 -52°; O1-C2-N8-C9 -9°; C2-N8-C9-C10 -87°; N8-C9-C10-C11 -83° | 0.06 |
| 3 | O1-C2-C3-C4 127°; C2-C3-C4-F5 69°; O1-C2-N8-C9 -3°; C2-N8-C9-C10 -97°; N8-C9-C10-C11 38° | 0.47 |
| 4 | O1-C2-C3-C4 -138°; C2-C3-C4-F5 53°; O1-C2-N8-C9 4°; C2-N8-C9-C10 -100°; N8-C9-C10-C11 -32° | 0.92 |
| 5 | O1-C2-C3-C4 -2°; C2-C3-C4-F5 -179°; O1-C2-N8-C9 4°; C2-N8-C9-C10 -165°; N8-C9-C10-C11 -79° | 2.28 |